**Calculated acidities of CCCNC(=O)CN (isolated molecules, 298.15 K, from a machine-learned potential, ±1.9 kJ/mol)**

ion formed,atom,deprotonation enthalpy (kJ/mol)
CCC[N-]C(=O)CN,N,1498.7
CCCNC(=O)[CH-]N,C,1584.2
CCCNC(=O)C[NH-],N,1587.0